Reaction enthalpies from bond strengths, computed (gas phase, 298.15 K, bond dissociation enthalpies in kJ/mol, ±2 kJ/mol):

CCc1ccnc(OC(C)=O)c1 + F → CC(=O)F + CCc1ccnc(O)c1
Broken: C-O in CCc1ccnc(OC(C)=O)c1 337, F-H in F 570
Formed: C-F in CC(=O)F 509, O-H in CCc1ccnc(O)c1 406
ΔH = 907 - 915 = -8 kJ/mol